Geometry (computed, gas phase, Å, at the energy minimum)

27
C6H13BN2O4S
N 1.228 1.770 2.834
H -0.529 -3.269 0.166
C 0.329 1.697 1.616
H 0.540 -2.862 -2.126
C 0.222 -1.492 -0.491
H 1.187 -1.731 -0.032
H -3.174 0.161 -1.419
C 1.213 0.803 -0.695
S 1.185 2.390 0.183
H 1.207 1.025 -1.761
O 2.260 1.125 2.819
B -1.376 0.567 -0.847
H 0.760 -0.388 1.749
H -1.679 -2.177 -0.215
O -2.402 -0.303 -1.083
O 0.843 2.478 3.751
N -0.773 -2.290 0.223
H -0.963 -0.038 1.773
C -0.014 0.009 -0.217
H 1.105 -1.231 -2.470
O -1.601 1.877 -1.134
H -0.851 2.443 -0.905
H 2.134 0.273 -0.449
C -0.018 0.239 1.311
H -0.629 -1.591 -2.480
C 0.316 -1.805 -1.982
H -0.521 2.318 1.879
SMILES: C[C@H](N)[C@]1(B(O)O)CS[C@H]([N+](=O)[O-])C1

27
C6H13BN2O4S
H -1.659 1.497 0.762
H 2.220 2.753 0.601
H 3.298 0.502 0.303
N 2.426 0.055 0.050
H 0.614 -1.495 1.588
H 1.420 0.712 1.719
O -1.442 1.128 -1.567
C 1.308 0.796 0.632
C 1.297 2.279 0.267
C -0.031 0.100 0.286
C -1.131 0.657 1.204
H -1.620 1.227 -2.503
H 0.461 2.806 0.727
H 2.361 0.068 -0.960
C -1.306 -1.972 0.848
O -1.729 -1.791 -1.457
B -0.383 0.327 -1.254
O -2.532 -3.509 -0.413
S -2.345 -0.665 1.514
H 0.637 -1.957 -0.108
H -0.716 0.958 2.167
H -1.331 -2.848 1.488
H 1.228 2.408 -0.814
N -1.902 -2.468 -0.453
C 0.082 -1.394 0.639
H 0.258 -0.030 -3.091
O 0.517 -0.146 -2.176
SMILES: C[C@H](N)[C@]1(B(O)O)CS[C@@H]([N+](=O)[O-])C1

21
C9H8FNO2
H 1.156 -1.056 -1.846
H -1.301 2.340 0.121
C 0.169 -0.651 0.677
H 1.785 0.091 -4.015
C -0.133 0.581 -1.492
H -0.651 1.408 -1.960
C -0.293 0.457 -0.038
C -1.097 1.419 2.046
O 0.361 -1.867 3.996
H -0.735 0.244 3.828
N 0.494 -1.863 2.781
C 0.602 -0.223 -2.264
O 1.010 -2.762 2.134
F 0.024 1.029 -4.195
C -0.626 0.326 2.759
C 0.740 -0.060 -3.739
C -0.931 1.481 0.666
H 0.371 -0.943 -4.262
C -0.002 -0.689 2.047
H -1.594 2.224 2.566
H 0.650 -1.486 0.191
SMILES: O=[N+]([O-])c1cccc(/C=C/CF)c1